Computed enthalpies of isomers of C8H17NO2 (gas phase, 298.15 K, ±0.5 kcal/mol):

| isomer | relative enthalpy (kcal/mol) |
| --- | --- |
| CCOC(=O)NCC(C)(C)C | 0.0 |
| CCNC(=O)OCC(C)(C)C | 0.7 |
| CCCOC(=O)NCC(C)C | 3.0 |
| CCCNC(=O)OCC(C)C | 3.0 |
| CC(=O)NC[C@@H](CO)C(C)C | 7.5 |
| CC(=O)OCNCC(C)(C)C | 9.9 |
| CC(C)CN(C=O)CCCO | 16.5 |
| CC(C)(C)CN(C=O)CCO | 16.9 |
| COC(=O)CNCC(C)(C)C | 18.5 |
| CC(C)CC(=N)OCCCO | 23.6 |
| CC(C)(C)[C@@H](CCCO)N=O | 71.4 |
| CC(C)(C)C[C@@H](CCO)N=O | 71.8 |